Calculated vibrations (gas phase, harmonic):

**C(=N\[C@@H]1CC[C@@H]2NCCC[C@H]21)/C1CC1, C12H20N2**

Vibrational wavenumbers, cm⁻¹: 26, 45, 78, 115, 130, 153, 187, 251, 292, 324, 335, 385, 403, 425, 483, 499, 529, 550, 596, 640, 780, 783, 809, 838, 856, 877, 883, 888, 906, 936, 949, 970, 978, 988, 999, 1034, 1054, 1071, 1079, 1087, 1108, 1126, 1134, 1135, 1162, 1171, 1194, 1206, 1208, 1217, 1221, 1239, 1252, 1273, 1294, 1299, 1314, 1327, 1334, 1341, 1356, 1375, 1377, 1383, 1411, 1428, 1442, 1474, 1478, 1486, 1492, 1496, 1508, 1513, 1515, 1723, 2885, 2932, 2942, 2971, 3007, 3025, 3039, 3054, 3068, 3074, 3083, 3090, 3098, 3120, 3146, 3150, 3200, 3234, 3247, 3514
Zero-point energy: 808 kJ/mol
Entropy at 298.15 K (vibrations below 60 cm^-1 counted as 60): 473.6 J/(mol K)
Rotational constants (GHz): 1.444, 0.328, 0.277

**C(=N\[C@@H]1CC[C@@H]2SCC[C@@H]21)/c1ncccc1COC1CCCCC1, C20H28N2OS**

Vibrational wavenumbers, cm⁻¹: 10, 22, 25, 37, 49, 59, 76, 89, 125, 155, 176, 184, 200, 211, 228, 242, 256, 280, 304, 329, 338, 397, 406, 428, 443, 457, 462, 470, 493, 507, 553, 553, 580, 625, 636, 662, 697, 703, 730, 771, 792, 799, 808, 812, 833, 862, 873, 884, 903, 908, 913, 937, 944, 950, 966, 977, 987, 994, 1005, 1008, 1025, 1041, 1046, 1050, 1064, 1075, 1078, 1088, 1096, 1104, 1120, 1128, 1133, 1150, 1157, 1171, 1182, 1196, 1202, 1221, 1224, 1247, 1250, 1270, 1273, 1279, 1288, 1290, 1293, 1296, 1306, 1307, 1318, 1324, 1342, 1343, 1345, 1350, 1353, 1372, 1377, 1384, 1387, 1396, 1399, 1408, 1426, 1476, 1478, 1483, 1488, 1489, 1492, 1492, 1494, 1495, 1500, 1505, 1513, 1614, 1633, 1698, 2948, 2962, 3010, 3014, 3018, 3024, 3026, 3032, 3038, 3042, 3051, 3053, 3056, 3057, 3059, 3077, 3078, 3081, 3084, 3088, 3090, 3103, 3105, 3114, 3120, 3175, 3202, 3224
Zero-point energy: 1191 kJ/mol
Entropy at 298.15 K (vibrations below 60 cm^-1 counted as 60): 647.6 J/(mol K)
Rotational constants (GHz): 0.213, 0.162, 0.098

**C(=N\[C@@H]1CC[C@@H]2SCC[C@H]21)/c1ncccc1COC1CCCCC1, C20H28N2OS**

Vibrational wavenumbers, cm⁻¹: 8, 10, 28, 35, 42, 58, 78, 91, 114, 129, 147, 166, 195, 210, 222, 238, 278, 283, 306, 315, 333, 373, 401, 413, 435, 453, 471, 484, 495, 509, 534, 559, 582, 587, 609, 674, 676, 699, 770, 781, 786, 801, 808, 817, 831, 848, 858, 880, 892, 904, 924, 938, 941, 966, 970, 973, 987, 991, 1005, 1018, 1038, 1044, 1047, 1053, 1056, 1067, 1084, 1093, 1096, 1108, 1117, 1134, 1136, 1150, 1162, 1171, 1187, 1191, 1201, 1206, 1237, 1248, 1254, 1268, 1271, 1272, 1289, 1291, 1296, 1302, 1306, 1309, 1314, 1324, 1341, 1349, 1356, 1360, 1361, 1367, 1388, 1393, 1395, 1396, 1399, 1426, 1429, 1475, 1479, 1482, 1488, 1490, 1490, 1491, 1493, 1496, 1506, 1508, 1513, 1615, 1632, 1692, 2965, 2992, 3007, 3012, 3014, 3023, 3027, 3034, 3035, 3037, 3041, 3043, 3047, 3061, 3069, 3071, 3075, 3077, 3082, 3085, 3091, 3099, 3108, 3126, 3129, 3176, 3203, 3225
Zero-point energy: 1190 kJ/mol
Entropy at 298.15 K (vibrations below 60 cm^-1 counted as 60): 653.6 J/(mol K)
Rotational constants (GHz): 0.278, 0.112, 0.090

**C(=N/C1CCCC1)/[C@@H]1CCCCCc2nnoc21, C14H21N3O**

Vibrational wavenumbers, cm⁻¹: 27, 37, 43, 54, 83, 108, 130, 146, 182, 197, 239, 261, 282, 330, 338, 363, 394, 463, 467, 506, 522, 604, 628, 640, 667, 690, 695, 718, 755, 777, 801, 826, 830, 856, 881, 901, 909, 921, 927, 958, 969, 997, 1002, 1018, 1031, 1034, 1069, 1076, 1080, 1097, 1100, 1119, 1161, 1170, 1197, 1213, 1219, 1235, 1240, 1249, 1254, 1286, 1300, 1307, 1316, 1320, 1327, 1349, 1354, 1359, 1370, 1372, 1377, 1391, 1393, 1397, 1411, 1423, 1439, 1482, 1484, 1490, 1494, 1494, 1495, 1500, 1506, 1520, 1663, 1700, 3019, 3020, 3026, 3029, 3032, 3041, 3043, 3046, 3053, 3066, 3070, 3076, 3078, 3080, 3089, 3096, 3098, 3101, 3105, 3116, 3130
Zero-point energy: 894 kJ/mol
Entropy at 298.15 K (vibrations below 60 cm^-1 counted as 60): 540.8 J/(mol K)
Rotational constants (GHz): 0.726, 0.277, 0.251

**C(=N\C1CCCC1)/[C@@H]1CCCCCc2nnoc21, C14H21N3O**

Vibrational wavenumbers, cm⁻¹: 16, 31, 57, 66, 78, 98, 127, 153, 189, 207, 242, 276, 290, 311, 355, 381, 399, 406, 450, 494, 527, 631, 651, 662, 672, 694, 700, 709, 761, 777, 812, 819, 820, 830, 898, 904, 913, 921, 935, 963, 978, 985, 1005, 1022, 1027, 1034, 1051, 1074, 1088, 1093, 1113, 1147, 1151, 1192, 1196, 1197, 1218, 1233, 1242, 1251, 1251, 1280, 1308, 1310, 1317, 1318, 1319, 1327, 1354, 1356, 1359, 1365, 1384, 1386, 1400, 1407, 1416, 1423, 1437, 1482, 1483, 1492, 1494, 1495, 1496, 1502, 1520, 1522, 1652, 1722, 2992, 2997, 3019, 3026, 3032, 3035, 3047, 3053, 3058, 3065, 3068, 3074, 3075, 3080, 3084, 3097, 3105, 3112, 3113, 3127, 3127
Zero-point energy: 894 kJ/mol
Entropy at 298.15 K (vibrations below 60 cm^-1 counted as 60): 541.7 J/(mol K)
Rotational constants (GHz): 0.738, 0.229, 0.200